## Computed heats of reaction (gas phase, 298.15 K, ±0.6 to 1.3 kcal/mol)

reaction	type	ΔH (kcal/mol)	Gibbs energy of reaction (kcal/mol)
COCOc1nnns1 + chlorine, ClCl → ClCOCOc1nnns1 + hydrogen chloride, Cl	chlorination of a saturated carbon	-30.2	-29.2
COCOc1nnns1 + chlorine, ClCl → COC(Cl)Oc1nnns1 + hydrogen chloride, Cl	chlorination of a saturated carbon	-30.0	-29.2
COCP(C)C1(C#N)CCCN1 + water, O → COCP(C)C1(C(N)=O)CCCN1	addition of water to the C≡N bond	-20.6	-8.7
COCP(C)C1(C#N)CCCN1 + chlorine, ClCl → COCP(C)C1(C#N)CCC(Cl)N1 + hydrogen chloride, Cl	chlorination of a saturated carbon	-35.2	-34.2
COCP(C)C1(C#N)CCCN1 + chlorine, ClCl → COCP(CCl)C1(C#N)CCCN1 + hydrogen chloride, Cl	chlorination of a saturated carbon	-26.0	-25.2
COCP(C)C1(C#N)CCCN1 + methane, C → hydrogen cyanide, C#N + COCP(C)C1(C)CCCN1	exchange of groups with methane	10.8	11.0
COCP(C)C1CO1 + chlorine, ClCl → COC(Cl)P(C)C1CO1 + hydrogen chloride, Cl	chlorination of a saturated carbon	-32.9	-32.7
COCP(C)C1CO1 + water, O → COCP(C)C(O)CO	opening of the epoxide with water	-24.9	-14.2
COCP(C)C1CO1 + chlorine, ClCl → CP(COCCl)C1CO1 + hydrogen chloride, Cl	chlorination of a saturated carbon	-32.5	-32.3
COCP(C)C1SCCC1(NN)OC[Si](C)(C)C + chlorine, ClCl → CP(COCCl)C1SCCC1(NN)OC[Si](C)(C)C + hydrogen chloride, Cl	chlorination of a saturated carbon	-30.1	-28.4
COCP(C)C1SCCC1(NN)OC[Si](C)(C)C + hydrogen peroxide, OO → COCP(C)C1S(=O)CCC1(NN)OC[Si](C)(C)C + water, O	oxidation of the sulfur atom with hydrogen peroxide	-49.7	-48.2
COCP(C)C1SCCC1(NN)OC[Si](C)(C)C + chlorine, ClCl → COCP(C)C1SC(Cl)CC1(NN)OC[Si](C)(C)C + hydrogen chloride, Cl	chlorination of a saturated carbon	-29.7	-28.5
COCP(C)N(C(C)=O)c1cc(C=O)nnn1 + methane, C → ethane, CC + COCP(C)N(C=O)c1cc(C=O)nnn1	exchange of groups with methane	6.9	6.1
COCP(C)N(C(C)=O)c1cc(C=O)nnn1 + hydrogen, [H][H] → COCP(C)N(C(C)=O)c1cc(CO)nnn1	hydrogenation of the C=O bond	-18.8	-10.6
COCP(C)N(C(C)=O)c1cc(C=O)nnn1 + water, O → COCP(C)N(C(C)=O)c1cc(C(O)O)nnn1	hydration of the carbonyl group	-6.8	4.8
COCP(C)N(C(C)=O)c1cc(C=O)nnn1 + water, O → acetic acid, CC(=O)O + COCP(C)Nc1cc(C=O)nnn1	hydrolysis of the C(=O)-N bond	-9.7	-12.2
COCP(C)N(C(C)=O)c1cc(C=O)nnn1 + methanol, CO → COCP(C)N(C(C)=O)c1cc(C(O)OC)nnn1	addition of methanol to the carbonyl group	-11.8	1.4
COCP(C)N(C(C)=O)c1cc(C=O)nnn1 + methane, C → formaldehyde, C=O + COCP(C)N(C(C)=O)c1cc(C)nnn1	exchange of groups with methane	5.8	4.0
COCP(C)N(C(C)=O)c1cc(C=O)nnn1 + hydrogen peroxide, OO → COCP(C)N(C(C)=O)c1cc(C(=O)O)nnn1 + water, O	oxidation of the C(=O)-H group with hydrogen peroxide	-86.3	-84.4
COCP(C)N(C(C)=O)c1cc(C=O)nnn1 + chlorine, ClCl → COCP(C)N(C(=O)CCl)c1cc(C=O)nnn1 + hydrogen chloride, Cl	chlorination of a saturated carbon	-24.2	-23.2
COCS(=O)(=O)c1cc(O)cc2c1NCC2Sc1cccnc1 + chlorine, ClCl → COCS(=O)(=O)c1cc(O)cc2c1NCC2Sc1ccc(Cl)nc1 + hydrogen chloride, Cl	chlorination of the aromatic ring	-32.3	-31.3
COCS(=O)(=O)c1cc(O)cc2c1NCC2Sc1cccnc1 + chlorine, ClCl → COCS(=O)(=O)c1cc(O)cc2c1NCC2(Cl)Sc1cccnc1 + hydrogen chloride, Cl	chlorination of a saturated carbon	-27.7	-27.1
COCS(=O)(=O)c1cc(O)cc2c1NCC2Sc1cccnc1 + nitric acid, O[N+](=O)[O-] → COCS(=O)(=O)c1cc(O)cc2c1NCC2Sc1cnccc1[N+](=O)[O-] + water, O	nitration of the aromatic ring with nitric acid	-23.9	-21.8
COCS(=O)(=O)c1cc(O)cc2c1NCC2Sc1cccnc1 + nitric acid, O[N+](=O)[O-] → COCS(=O)(=O)c1cc(O)cc2c1NCC2Sc1cncc([N+](=O)[O-])c1 + water, O	nitration of the aromatic ring with nitric acid	-28.8	-26.8
COCS(=O)(=O)c1cc(O)cc2c1NCC2Sc1cccnc1 + chlorine, ClCl → COC(Cl)S(=O)(=O)c1cc(O)cc2c1NCC2Sc1cccnc1 + hydrogen chloride, Cl	chlorination of a saturated carbon	-26.1	-25.6
COCS(=O)(=O)c1cc(O)cc2c1NCC2Sc1cccnc1 + hydrogen peroxide, OO → COCS(=O)(=O)c1cc(O)cc2c1NCC2S(=O)c1cccnc1 + water, O	oxidation of the sulfur atom with hydrogen peroxide	-49.0	-47.8
COCS(=O)(=O)c1cc(O)cc2c1NCC2Sc1cccnc1 + chlorine, ClCl → COCS(=O)(=O)c1cc(O)cc2c1NCC2Sc1cncc(Cl)c1 + hydrogen chloride, Cl	chlorination of the aromatic ring	-26.5	-25.9